Geometry and vibrations (calculated, gas phase, Å, at the energy minimum)

FC(F)(F)O[C@@H]1CS[C@H](Cl)C1, C5H6ClF3OS

17
C5H6ClF3OS
H 2.692 -1.052 0.383
F -1.683 2.184 -1.028
O -1.256 0.669 0.550
H 0.657 1.104 -0.127
Cl 1.865 -3.198 0.667
H 0.939 -0.359 1.854
C 0.590 -0.792 0.919
C -0.190 -0.459 -1.350
F -0.751 2.821 0.795
C -1.612 1.932 0.286
F -2.797 2.151 0.819
C -0.003 0.244 -0.016
H -0.188 -1.521 1.146
S 1.394 -1.294 -1.611
C 1.721 -1.484 0.168
H -0.366 0.227 -2.173
H -1.010 -1.171 -1.282

Frequencies (harmonic, cm-1): 24, 52, 72, 95, 188, 229, 290, 309, 361, 438, 472, 497, 513, 628, 639, 658, 689, 778, 795, 889, 896, 922, 1016, 1043, 1093, 1123, 1138, 1191, 1231, 1244, 1247, 1282, 1303, 1323, 1330, 1367, 1417, 1486, 1505, 3071, 3074, 3090, 3126, 3141, 3152
Zero-point energy: 302 kJ/mol
Entropy at 298.15 K (vibrations below 60 cm^-1 counted as 60): 434.8 J/(mol K)
Rotational constants (GHz): 1.960, 0.378, 0.345

C#CC/C=C(\C)Cc1ccccc1, C13H14

27
C13H14
C 2.753 0.641 -0.013
C 2.141 -2.063 0.067
H -1.637 1.252 -1.912
H -4.354 -3.062 0.448
H -4.029 1.134 0.624
C -0.830 1.122 0.100
H 2.993 1.696 -0.046
C 0.460 1.251 0.871
H -3.312 0.789 -0.933
C 3.397 -1.653 -0.374
C -3.298 0.502 0.116
C 1.199 -1.124 0.465
H -0.476 2.510 -1.485
C 3.700 -0.298 -0.413
C -0.725 1.454 -1.358
H 0.219 -1.445 0.795
H -1.876 0.490 1.785
H 0.870 2.255 0.733
H 0.082 0.879 -1.813
C -3.729 -0.893 0.237
H 4.671 0.031 -0.756
H 0.257 1.127 1.936
C -4.059 -2.047 0.353
H 4.129 -2.384 -0.684
H 1.897 -3.116 0.099
C -1.939 0.713 0.726
C 1.495 0.240 0.432

Frequencies (harmonic, cm-1): 20, 26, 44, 71, 111, 129, 223, 262, 276, 306, 332, 373, 411, 430, 471, 530, 556, 616, 628, 642, 650, 711, 751, 806, 822, 861, 879, 915, 937, 948, 957, 989, 1005, 1018, 1027, 1050, 1060, 1093, 1111, 1172, 1196, 1199, 1207, 1224, 1262, 1313, 1319, 1342, 1367, 1392, 1426, 1474, 1478, 1488, 1492, 1502, 1532, 1633, 1652, 1731, 2174, 3028, 3033, 3042, 3078, 3090, 3107, 3144, 3148, 3169, 3172, 3186, 3195, 3207, 3464
Zero-point energy: 596 kJ/mol
Entropy at 298.15 K (vibrations below 60 cm^-1 counted as 60): 475.3 J/(mol K)
Rotational constants (GHz): 1.486, 0.413, 0.352

CN(C)[C@@]12COCC[C@H]1COCN2, C9H18N2O2

31
C9H18N2O2
C 2.566 -0.256 -0.341
H 2.771 -0.677 0.638
H 0.052 1.330 2.131
C 0.574 1.279 1.163
C -1.255 2.363 0.171
C -1.762 1.114 -0.538
C 0.287 -0.074 0.508
H 1.637 1.415 1.342
H 0.892 1.322 -1.919
H -1.095 -1.719 -1.256
H -1.680 -0.056 1.198
H -0.105 -0.097 -2.308
C -1.609 -1.483 -0.319
H -2.684 -1.550 -0.483
H -1.728 2.442 1.159
N 1.146 -0.380 -0.640
H -2.855 1.105 -0.503
H -1.474 1.145 -1.584
H 2.921 0.783 -0.369
H 1.614 -0.129 -2.628
H -1.484 3.264 -0.392
H 0.683 -2.692 0.135
H 0.096 -0.919 2.357
H 3.128 -0.819 -1.087
N 0.560 -1.142 1.484
C 0.859 0.227 -1.927
O -1.293 -2.455 0.669
C -1.225 -0.108 0.200
O 0.154 2.345 0.333
H 0.215 -3.160 1.796
C 0.090 -2.421 1.009

Frequencies (harmonic, cm-1): 92, 145, 156, 200, 214, 268, 284, 296, 325, 343, 362, 369, 390, 424, 432, 468, 504, 551, 571, 614, 658, 705, 801, 856, 904, 918, 932, 969, 989, 1010, 1045, 1058, 1072, 1082, 1089, 1126, 1134, 1140, 1169, 1175, 1190, 1208, 1225, 1236, 1259, 1278, 1295, 1310, 1322, 1346, 1350, 1377, 1385, 1400, 1408, 1415, 1423, 1437, 1469, 1491, 1492, 1493, 1496, 1505, 1507, 1512, 1514, 1526, 1540, 2960, 2966, 2977, 2988, 2998, 3022, 3041, 3064, 3076, 3084, 3094, 3109, 3126, 3128, 3139, 3145, 3148, 3516
Zero-point energy: 735 kJ/mol
Entropy at 298.15 K (vibrations below 60 cm^-1 counted as 60): 431.5 J/(mol K)
Rotational constants (GHz): 1.087, 0.819, 0.655

[N-]=[N+]=N/C=C/CF, C3H4FN3

11
C3H4FN3
H -0.906 -1.168 0.973
F -1.086 1.295 2.239
C 0.061 -0.149 -0.582
N -0.283 -1.103 -1.561
C 0.056 0.679 1.732
H 0.554 0.203 2.575
H 0.700 1.459 1.327
H 0.643 0.708 -0.903
N 0.131 -0.860 -2.702
N 0.446 -0.758 -3.785
C -0.316 -0.307 0.687

Frequencies (harmonic, cm-1): 60, 124, 139, 222, 330, 402, 526, 546, 661, 830, 955, 966, 1027, 1075, 1159, 1263, 1296, 1326, 1353, 1418, 1518, 1711, 2186, 3059, 3112, 3156, 3195
Zero-point energy: 201 kJ/mol
Entropy at 298.15 K (vibrations below 60 cm^-1 counted as 60): 352.0 J/(mol K)
Rotational constants (GHz): 15.146, 0.914, 0.903

[N-]=[N+]=N/C=C\CF, C3H4FN3

11
C3H4FN3
H 0.505 2.108 1.085
H 1.487 0.690 0.655
H -0.997 1.500 -0.987
N -0.283 -2.535 0.373
C 0.812 1.451 0.271
C -0.685 -0.449 -0.340
H -1.557 -0.847 -0.844
N -0.527 -3.639 0.425
C -0.364 0.843 -0.408
N 0.096 -1.357 0.409
F 1.513 2.235 -0.640

Frequencies (harmonic, cm-1): 47, 85, 141, 250, 302, 501, 544, 611, 671, 745, 949, 966, 1002, 1057, 1141, 1242, 1279, 1315, 1383, 1449, 1518, 1704, 2188, 3061, 3129, 3174, 3208
Zero-point energy: 201 kJ/mol
Entropy at 298.15 K (vibrations below 60 cm^-1 counted as 60): 353.2 J/(mol K)
Rotational constants (GHz): 11.802, 1.048, 0.997

CC(=O)Cc1cccc(C)c1, C10H12O

23
C10H12O
H -3.142 -2.412 0.104
C -1.469 -1.175 -0.424
H 1.295 0.013 2.385
H 2.520 2.755 0.180
C 0.524 -1.488 -1.758
H 2.347 -0.689 -0.945
H -1.172 -0.117 1.418
C -2.942 -1.387 -0.210
H 2.526 0.379 1.159
C 1.283 -0.822 -0.799
H 1.055 3.749 0.387
H -3.500 -1.210 -1.128
C 1.016 1.882 1.426
C 1.433 2.740 0.260
C -0.698 -0.510 0.525
C -0.840 -1.661 -1.572
C 0.676 -0.330 0.351
H 1.000 -1.870 -2.650
C 1.461 0.430 1.393
H 1.047 2.310 -0.665
H -1.426 -2.176 -2.323
H -3.326 -0.721 0.559
O 0.333 2.309 2.331

Frequencies (harmonic, cm-1): 22, 24, 32, 84, 111, 207, 229, 256, 369, 399, 442, 469, 516, 530, 556, 634, 712, 744, 788, 816, 894, 907, 919, 932, 993, 1011, 1017, 1034, 1050, 1066, 1116, 1164, 1178, 1193, 1258, 1275, 1301, 1334, 1348, 1395, 1418, 1463, 1472, 1478, 1488, 1496, 1506, 1529, 1637, 1656, 1772, 3040, 3043, 3055, 3107, 3112, 3119, 3130, 3163, 3165, 3171, 3178, 3199
Zero-point energy: 507 kJ/mol
Entropy at 298.15 K (vibrations below 60 cm^-1 counted as 60): 441.6 J/(mol K)
Rotational constants (GHz): 1.885, 0.723, 0.594